# Calculated electron affinities of radicals (gas phase, 298.15 K, from a machine-learned potential, ±0.5 kcal/mol)

{"radical": "CSc1cc([O])[nH]n1", "anion": "CSc1cc([O-])[nH]n1", "electron_affinity_kcal_per_mol": 54.7}
{"radical": "CSC1=N[N]C(O)=C1", "anion": "CSc1cc(O)[n-]n1", "electron_affinity_kcal_per_mol": 59.2}